Proton affinities, computed (gas phase, 298.15 K, machine-learned potential, ±0.5 kcal/mol)

C=Cc1ccc(O)nn1

ion formed: atom; proton affinity (kcal/mol)
C=Cc1ccc(O)n[nH+]1: N; 222.9
C=Cc1ccc(O)[nH+]n1: N; 218.7
C=Cc1ccc([OH2+])nn1: O; 169.6

CN(C)C1CCCC(C(C)(C)C)C1

C[NH+](C)C1CCCC(C(C)(C)C)C1: N; 235.5

C#Cc1cccc(NC(C)=O)c1CO

C#Cc1cccc(NC(C)=[OH+])c1CO: O; 217.5

CSCC(=O)c1cccc(CN)c1

CSCC(=O)c1cccc(C[NH3+])c1: N; 219.8
CSCC(=[OH+])c1cccc(CN)c1: O; 215.4
C[SH+]CC(=O)c1cccc(CN)c1: S; 208.0

CCNS(=O)(=O)CBr

CCNS(=O)(=[OH+])CBr: O; 189.9

OCC1CCN(O)CC1

ON1CCC(C[OH2+])CC1: O; 190.0

N#Cc1nc(C(=O)O)c[nH]1

N#Cc1[nH]cc(C(=O)O)[nH+]1: N; 206.9
N#Cc1nc(C(O)=[OH+])c[nH]1: O; 197.7
[NH+]#Cc1nc(C(=O)O)c[nH]1: N; 182.8
N#Cc1nc(C(=O)[OH2+])c[nH]1: O; 177.5